Isomers, calculated (isolated molecules, 298.15 K)

C6H5NO2 (±0.8 kJ/mol):

isomer: ΔH relative to the lowest isomer listed (kJ/mol)
- C=C(C#N)/C=C/C(=O)O: 0
- C=C(C#N)/C=C\C(=O)O: 29

C12H10N4 (±3 kJ/mol):

- C(=N\[C@@H]1Cc2cccnc21)/c1cnccn1: 155
- c1ccc2c(Nc3c[nH]nn3)cccc2c1: 36
- c1ccc2cc(Cc3nn[nH]n3)ccc2c1: 36
- [N-]=[N+]=Nc1ncccc1Cc1ccccc1: 100
- C#Cc1cnc(NCc2cccnc2)cn1: 169
- c1cnc2c(Nc3cn[nH]c3)cccc2c1: 0

C14H15ClSi (±3 kJ/mol):

- Clc1ccc([SiH2]CCc2ccccc2)cc1: 15
- Cc1ccc([SiH2]Cc2ccc(Cl)cc2)cc1: 0

C10H7Br (±2 kJ/mol):

- Brc1ccc2ccccc2c1: 0
- C#Cc1cc(Br)cc(C=C)c1: 239
- 1-bromonaphthalene, Brc1cccc2ccccc12: 1

C19H34N2O3 (±1.4 kJ/mol):

- C=CC1(C(=O)C[C@@H]2CO[C@H](CO)[C@@H]2N(N)C(C)(C)C)CCCCC1: 36
- C=CC1(C(=O)C[C@@H]2CO[C@H](CO)[C@H]2N(N)C(C)(C)C)CCCCC1: 3
- C=CC1(C(=O)C[C@@H]2CO[C@@H](CO)[C@@H]2N(N)C(C)(C)C)CCCCC1: 0
- C=CC1(C(=O)C[C@@H]2CO[C@@H](CO)[C@H]2N(N)C(C)(C)C)CCCCC1: 18

C10H20BClO4 (±1.1 kJ/mol):

- C[C@@H](CCl)COC1(B(O)O[C@@H](C)CO)CC1: 3
- C[C@@H](CCl)COC1(B(O)O[C@H](C)CO)CC1: 0

C6H6FNO (±1.7 kJ/mol):

- COc1cccnc1F: 27
- OCc1ncccc1F: 0

C8H10NO4P (±1 kJ/mol):

- Nc1ccc(/C=C/OP(=O)(O)O)cc1: 2
- Nc1ccc(/C=C\OP(=O)(O)O)cc1: 0